# Calculated bond lengths and angles (isolated molecules, atoms numbered as in the SMILES, hydrogens last)

## COC(=O)c1ccn(C(N)=O)c1/C(S)=N\O

bond,length (Å)
C1-O2,1.431
O2-C3,1.343
C3=O4,1.208
C3-C5,1.467
C5:C6,1.425
C6:C7,1.362
C7:N8,1.382
N8-C9,1.428
C9-N10,1.349
C9=O11,1.206
N8:C12,1.380
C12-C13,1.477
C13-S14,1.751
C13=N15,1.279
N15-O16,1.416
C12:C5,1.379

angle,value (degrees)
C1-O2-C3,114.1
O2-C3-O4,123.6
O2-C3-C5,111.4
O4-C3-C5,125.0
C3-C5-C6,128.0
C3-C5-C12,124.1
C6-C5-C12,108.0
C5-C6-C7,107.1
C6-C7-N8,108.6
C7-N8-C9,120.3
C7-N8-C12,109.1
C9-N8-C12,130.6
N8-C9-N10,114.2
N8-C9-O11,120.0

## COC(=O)c1ccnc(C#C[C@H]2CCCC[C@H](Cl)C2)n1

bond,length (Å)
C1-O2,1.433
O2-C3,1.327
C3=O4,1.207
C3-C5,1.503
C5:C6,1.387
C6:C7,1.387
C7:N8,1.331
N8:C9,1.341
C9-C10,1.434
C10#C11,1.207
C11-C12,1.463
C12-C13,1.539
C13-C14,1.524
C14-C15,1.528
C15-C16,1.530
C16-C17,1.523
C17-Cl18,1.805
C17-C19,1.521
C9:N20,1.339
N20:C5,1.331
C19-C12,1.538

angle,value (degrees)
C1-O2-C3,114.0
O2-C3-O4,124.7
O2-C3-C5,113.1
O4-C3-C5,122.2
C3-C5-C6,118.2
C3-C5-N20,118.9
C6-C5-N20,122.9
C5-C6-C7,116.1
C6-C7-N8,122.6
C7-N8-C9,116.1
N8-C9-C10,116.9
N8-C9-N20,126.4
C10-C9-N20,116.8
C9-C10-C11,179.6

## COC(=O)c1ccnc([C@H](N)NCc2cc[nH]c2)c1OC

bond,length (Å)
C1-O2,1.433
O2-C3,1.342
C3=O4,1.204
C3-C5,1.491
C5:C6,1.394
C6:C7,1.384
C7:N8,1.335
N8:C9,1.332
C9-C10,1.514
C10-N11,1.459
C10-N12,1.453
N12-C13,1.469
C13-C14,1.495
C14:C15,1.425
C15:C16,1.373
C16:N17,1.369
N17:C18,1.369
C9:C19,1.402
C19-O20,1.360
O20-C21,1.435
C19:C5,1.394
C18:C14,1.375

angle,value (degrees)
C1-O2-C3,114.1
O2-C3-O4,123.6
O2-C3-C5,111.1
O4-C3-C5,125.2
C3-C5-C6,120.5
C3-C5-C19,121.0
C6-C5-C19,118.5
C5-C6-C7,118.8
C6-C7-N8,123.1
C7-N8-C9,118.6
N8-C9-C10,115.9
N8-C9-C19,122.5
C10-C9-C19,121.6
C9-C10-N11,113.1

## COC(=O)c1ccnc(/C=N/O)n1

bond,length (Å)
C1-O2,1.433
O2-C3,1.327
C3=O4,1.207
C3-C5,1.502
C5:C6,1.385
C6:C7,1.390
C7:N8,1.329
N8:C9,1.339
C9-C10,1.469
C10=N11,1.276
N11-O12,1.391
C9:N13,1.336
N13:C5,1.333

angle,value (degrees)
C1-O2-C3,114.1
O2-C3-O4,124.8
O2-C3-C5,113.0
O4-C3-C5,122.2
C3-C5-C6,118.5
C3-C5-N13,119.0
C6-C5-N13,122.5
C5-C6-C7,116.2
C6-C7-N8,122.7
C7-N8-C9,116.0
N8-C9-C10,119.3
N8-C9-N13,126.4
C10-C9-N13,114.3
C9-C10-N11,120.5

## COC(=O)c1ccnc(CF)c1B(O)OC(F)F

bond,length (Å)
C1-O2,1.436
O2-C3,1.331
C3=O4,1.210
C3-C5,1.488
C5:C6,1.389
C6:C7,1.388
C7:N8,1.332
N8:C9,1.335
C9-C10,1.502
C10-F11,1.383
C9:C12,1.400
C12-B13,1.586
B13-O14,1.350
B13-O15,1.383
O15-C16,1.353
C16-F17,1.339
C16-F18,1.357
C12:C5,1.400

angle,value (degrees)
C1-O2-C3,114.5
O2-C3-O4,124.0
O2-C3-C5,113.6
O4-C3-C5,122.4
C3-C5-C6,121.8
C3-C5-C12,117.2
C6-C5-C12,120.9
C5-C6-C7,117.8
C6-C7-N8,123.1
C7-N8-C9,118.1
N8-C9-C10,113.1
N8-C9-C12,124.5
C10-C9-C12,122.3
C9-C10-F11,110.6